## Deprotonation enthalpies, computed (isolated molecules, 298.15 K, from a machine-learned potential, ±0.6 kcal/mol)

### CC(=O)Nc1ccc2cc(C=O)oc2c1

ion formed: atom, deprotonation enthalpy (kcal/mol)
CC(=O)[N-]c1ccc2cc(C=O)oc2c1: N, 338.4
[CH2-]C(=O)Nc1ccc2cc(C=O)oc2c1: C, 358.9

### CP(CC(=O)OC[N+](=O)[O-])c1ccc(NN)cc1

CP([CH-]C(=O)OC[N+](=O)[O-])c1ccc(NN)cc1: C, 344.7
CP(CC(=O)O[CH-][N+](=O)[O-])c1ccc(NN)cc1: C, 348.1
CP(CC(=O)OC[N+](=O)[O-])c1ccc([N-]N)cc1: N, 348.5
CP(CC(=O)OC[N+](=O)[O-])c1ccc(N[NH-])cc1: N, 365.1